# Conformers of OCc1cncc(CN(/C(=N/O)c2cnc[nH]2)C(F)F)c1, computed (isolated molecules, atoms numbered as in the SMILES, hydrogens last, machine-learned potential, ±0.4 kJ/mol)

conformer: shape | relative energy (kJ/mol)
1: H22-O1-C2-C3 60°; O1-C2-C3-C4 -134°; C6-C7-C8-N9 84°; C7-C8-N9-C10 73°; C8-N9-C10-N11 86°; hydrogen bond O1-H···N15 2.17 Å | 0.00
2: H22-O1-C2-C3 -62°; O1-C2-C3-C4 136°; C6-C7-C8-N9 -105°; C7-C8-N9-C10 53°; C8-N9-C10-N11 72°; hydrogen bond O1-H···N15 2.12 Å; hydrogen bond N17-H···O12 2.10 Å | 0.08
3: H22-O1-C2-C3 -60°; O1-C2-C3-C4 -62°; C6-C7-C8-N9 105°; C7-C8-N9-C10 -53°; C8-N9-C10-N11 -77°; hydrogen bond O1-H···N15 2.09 Å; hydrogen bond N17-H···O12 2.14 Å | 0.10
4: H22-O1-C2-C3 -57°; O1-C2-C3-C4 -57°; C6-C7-C8-N9 -117°; C7-C8-N9-C10 36°; C8-N9-C10-N11 -123° | 0.35
5: H22-O1-C2-C3 60°; O1-C2-C3-C4 -122°; C6-C7-C8-N9 62°; C7-C8-N9-C10 -160°; C8-N9-C10-N11 -36°; hydrogen bond N17-H···O12 2.08 Å | 16.90